Reaction enthalpies from bond strengths (calculated, gas phase, 298.15 K, bond dissociation enthalpies in kcal/mol, from a machine-learned potential, ±0.6 kcal/mol)

CC(C)(C)c1ccc(C(=O)O)cc1 + ClCl (chlorine) → CC(C)(C)Cl + O=C(O)c1ccc(Cl)cc1: ΔH -25.7 kcal/mol
  broken: C-C in CC(C)(C)c1ccc(C(=O)O)cc1 98.8, Cl-Cl in ClCl (chlorine) 57.8
  formed: C-Cl in CC(C)(C)Cl 85.4, C-Cl in O=C(O)c1ccc(Cl)cc1 96.9